Geometry (calculated, gas phase, Å, at the energy minimum):

C=C(C)C(=S)CCc1ccccc1, C12H14S

27
C12H14S
H 3.701 -0.602 -1.253
H 2.599 -0.077 -2.541
C 1.651 -0.985 0.663
C -2.172 1.954 -0.980
H -0.270 -1.782 -1.106
C 1.614 -0.823 -0.799
C 0.582 -1.279 -1.533
C 2.753 -0.109 -1.465
C 0.497 -1.627 1.397
H 0.397 1.892 1.232
C -0.489 1.567 0.702
C -1.037 2.370 -0.293
H -2.670 -1.013 0.580
C -2.207 -0.065 0.334
H 0.172 0.015 2.739
C -1.062 0.338 1.022
S 2.912 -0.417 1.541
H -3.649 0.409 -1.182
H 2.840 0.909 -1.087
H 0.910 -2.245 2.192
H -0.579 3.321 -0.530
H -2.599 2.578 -1.752
H 0.573 -1.133 -2.604
H -1.194 -1.090 2.606
C -0.424 -0.569 2.036
C -2.760 0.734 -0.660
H -0.089 -2.271 0.743

Rotational constants (GHz): 1.135, 0.509, 0.461

NC(=O)/C=C/C=C/C1CC1, C8H11NO

21
C8H11NO
C -0.284 3.530 0.115
H -0.542 4.541 -0.159
C -0.303 0.104 -0.025
H 0.769 3.295 0.086
H 1.257 -4.387 1.230
O 1.387 -3.420 -1.767
N 1.542 -4.384 0.270
C -1.236 2.423 -0.281
C 0.260 -1.099 -0.597
H -1.942 3.376 1.587
C -0.690 1.145 -0.778
C 0.647 -2.166 0.117
C -1.115 2.835 1.155
H -0.603 2.171 1.835
H -2.126 2.760 -0.796
H 0.378 -1.150 -1.674
H -0.584 1.062 -1.856
H 1.834 -5.247 -0.151
H -0.413 0.142 1.053
H 0.554 -2.175 1.197
C 1.210 -3.357 -0.564

Rotational constants (GHz): 5.086, 0.414, 0.395

NC(=O)/C=C\C=C/C1CC1, C8H11NO

21
C8H11NO
C 2.955 -1.298 -0.884
C -1.593 2.088 0.128
H 3.809 -0.706 -1.174
H 0.325 -2.026 -0.565
O -3.839 2.542 -0.421
H 2.084 0.409 0.214
H 3.537 -1.302 1.257
H -2.831 0.085 1.243
H -4.428 0.436 0.706
C 1.884 -0.614 -0.062
C -0.594 -0.178 -0.283
C 0.485 -0.982 -0.316
C -3.044 1.765 0.075
H 2.352 -2.606 0.800
C -0.550 1.249 -0.014
C 2.793 -1.651 0.559
H -1.407 3.148 0.227
H 0.433 1.701 0.033
H -1.556 -0.614 -0.508
N -3.437 0.567 0.605
H 2.622 -2.013 -1.621

Rotational constants (GHz): 4.806, 0.467, 0.447